Computed bond strengths (gas phase, 298.15 K, some bonds left out, ±0.5 kcal/mol):

Fc1cccc(Cl)n1

bond	radicals formed	bond dissociation enthalpy (kcal/mol)
C-F	[F] + Clc1ccc[c]n1	126.4
C-H	Fc1[c]ccc(Cl)n1 + [H]	116.1
C-H	Fc1cc[c]c(Cl)n1 + [H]	116.1
C-H	Fc1c[c]cc(Cl)n1 + [H]	113.4
C-Cl	Fc1ccc[c]n1 + [Cl]	93.3

Oc1nc[nH]n1

bond	radicals formed	bond dissociation enthalpy (kcal/mol)
C-O	[OH] + [c]1nc[nH]n1	120.5
C-H	Oc1n[c][nH]n1 + [H]	118.7
N-H	OC1=N[N]C=N1 + [H]	99.7
O-H	[O]c1nc[nH]n1 + [H]	91.2

C=CC=CC(=O)B(O)O

bond	radicals formed	bond dissociation enthalpy (kcal/mol)
B-O	C=CC=CC(=O)[B]O + [OH]	150.9
C-C	[CH]=C + [CH]=CC(=O)B(O)O	117.1
C-H	[CH]=CC=CC(=O)B(O)O + [H]	112.1
C-H	C=CC=[C]C(=O)B(O)O + [H]	109.2
O-H	C=CC=CC(=O)B([O])O + [H]	108.1
C-H	C=C[C]=CC(=O)B(O)O + [H]	103.1
C-H	C=[C]C=CC(=O)B(O)O + [H]	97.4
C-C	[CH]=CC=C + O=[C]B(O)O	94.7
C-B	C=CC=C[C]=O + O[B]O	93.0

NCNC(=O)OCBr

bond	radicals formed	bond dissociation enthalpy (kcal/mol)
N-H	NC[N]C(=O)OCBr + [H]	109.8
C-N	[NH]CN + O=[C]OCBr	104.3
N-H	[NH]CNC(=O)OCBr + [H]	103.4
C-H	NCNC(=O)O[CH]Br + [H]	99.7
C-H	N[CH]NC(=O)OCBr + [H]	97.0
C-O	NCN[C]=O + [O]CBr	96.8
C-N	[CH2]N + [NH]C(=O)OCBr	94.8
C-O	NCNC([O])=O + [CH2]Br	88.0
C-N	[NH2] + [CH2]NC(=O)OCBr	84.1
C-Br	[CH2]OC(=O)NCN + [Br]	68.7

CS(=O)(=O)CC(O)C#N

bond	radicals formed	bond dissociation enthalpy (kcal/mol)
O-H	CS(=O)(=O)CC([O])C#N + [H]	111.2
C-C	CS(=O)(=O)C[CH]O + [C]#N	108.8
C-H	[CH2]S(=O)(=O)CC(O)C#N + [H]	104.9
C-H	CS(=O)(=O)[CH]C(O)C#N + [H]	103.1
C-O	CS(=O)(=O)C[CH]C#N + [OH]	85.7
C-H	CS(=O)(=O)C[C](O)C#N + [H]	84.4
C-C	[CH2]S(C)(=O)=O + N#C[CH]O	81.2
C-S	[CH3] + N#CC(O)C[S](=O)=O	74.2
C-S	C[S](=O)=O + [CH2]C(O)C#N	73.5

CC1CC1=O

bond	radicals formed	bond dissociation enthalpy (kcal/mol)
C-H	[CH2]C1CC1=O + [H]	98.4
C-H	C[C]1CC1=O + [H]	96.1

CC(O)S(C)=O

bond	radicals formed	bond dissociation enthalpy (kcal/mol)
C-H	[CH2]S(=O)C(C)O + [H]	102.2
C-H	[CH2]C(O)S(C)=O + [H]	101.9
C-O	C[CH]S(C)=O + [OH]	96.9
C-H	C[C](O)S(C)=O + [H]	92.0
C-C	[CH3] + CS(=O)[CH]O	86.3
C-S	CC(O)[S]=O + [CH3]	56.7
C-S	C[CH]O + C[S]=O	53.6

OCCc1cccnc1

bond	radicals formed	bond dissociation enthalpy (kcal/mol)
C-H	OCCc1c[c]cnc1 + [H]	113.0
C-H	OCCc1[c]ccnc1 + [H]	111.8
C-H	OCCc1cc[c]nc1 + [H]	107.5
C-H	OCCc1[c]nccc1 + [H]	106.8
O-H	[O]CCc1cccnc1 + [H]	105.5
C-C	[CH2]CO + [c]1cccnc1	104.2
C-H	O[CH]Cc1cccnc1 + [H]	95.3
C-O	[OH] + [CH2]Cc1cccnc1	95.1
C-H	OC[CH]c1cccnc1 + [H]	89.6
C-C	[CH2]O + [CH2]c1cccnc1	75.4